Conformers of CN[C@H]1CC[C@H](Cc2cnnnc2)C[C@H]2C[C@@H](C#N)CC[C@H]21 (computed, gas phase, atoms numbered as in the SMILES, hydrogens last, from a machine-learned potential, ±0.1 kcal/mol)

{"conformer": "1", "shape": "C1-N2-C3-C4 75°; C5-C6-C7-C8 -73°; C6-C7-C8-C9 -91°; C14 on C15 axial; C18 on C17 axial; C3 on C22 equatorial", "relative_energy_kcal_per_mol": 0.00}
{"conformer": "2", "shape": "C1-N2-C3-C4 74°; C5-C6-C7-C8 171°; C6-C7-C8-C9 -76°; C14 on C15 axial; C18 on C17 axial; C3 on C22 equatorial", "relative_energy_kcal_per_mol": 0.49}
{"conformer": "3", "shape": "C1-N2-C3-C4 64°; C5-C6-C7-C8 173°; C6-C7-C8-C9 -67°; C14 on C15 equatorial; C18 on C17 equatorial; C3 on C22 axial", "relative_energy_kcal_per_mol": 1.58}
{"conformer": "4", "shape": "C1-N2-C3-C4 63°; C5-C6-C7-C8 57°; C6-C7-C8-C9 70°; C14 on C15 equatorial; C18 on C17 equatorial; C3 on C22 axial", "relative_energy_kcal_per_mol": 1.69}